Computed electron affinities of radicals (gas phase, 298.15 K, ±0.03 eV)

radical,anion,electron affinity (eV)
[CH2]C(=O)C1CCCc2c1nnc1nn[nH]c21,[CH2-]C(=O)C1CCCc2c1nnc1nn[nH]c21,2.320
CC(=O)[C]1CCCc2c1nnc1nn[nH]c21,CC(=O)[C-]1CCCc2c1nnc1nn[nH]c21,2.502
CC(=O)C1CCCc2c1nnc1c2[N]N=N1,CC(=O)C1CCCc2c1nnc1nn[n-]c21,4.364